**Deprotonation enthalpies (computed, isolated molecules, 298.15 K, ±0.5 kcal/mol)**

**NCC(O)=CC(=O)CS**

| ion formed | atom | deprotonation enthalpy (kcal/mol) |
| --- | --- | --- |
| NCC([O-])=CC(=O)CS | O | 332.4 |
| NCC(O)=CC(=O)C[S-] | S | 339.8 |

**CCC(Br)CCO**

| ion formed | atom | deprotonation enthalpy (kcal/mol) |
| --- | --- | --- |
| CCC(Br)CC[O-] | O | 366.5 |

**CS(=O)C(=O)C1CC1**

| ion formed | atom | deprotonation enthalpy (kcal/mol) |
| --- | --- | --- |
| CS(=O)C(=O)[C-]1CC1 | C | 361.4 |
| [CH2-]S(=O)C(=O)C1CC1 | C | 366.3 |

**N=CS**

| ion formed | atom | deprotonation enthalpy (kcal/mol) |
| --- | --- | --- |
| N=C[S-] | S | 335.7 |

**C=CC1CNC(C)C1**

| ion formed | atom | deprotonation enthalpy (kcal/mol) |
| --- | --- | --- |
| C=CC1C[N-]C(C)C1 | N | 384.7 |

**O=C(NCS)NCCO**

| ion formed | atom | deprotonation enthalpy (kcal/mol) |
| --- | --- | --- |
| O=C(NC[S-])NCCO | S | 333.0 |
| O=C([N-]CS)NCCO | N | 346.0 |
| O=C([N-]CCO)NCS | N | 346.1 |

**CCC(O)(S)C#N**

| ion formed | atom | deprotonation enthalpy (kcal/mol) |
| --- | --- | --- |
| CCC(O)([S-])C#N | S | 328.6 |

**CS(=O)(=O)CC=CCS**

| ion formed | atom | deprotonation enthalpy (kcal/mol) |
| --- | --- | --- |
| CS(=O)(=O)CC=CC[S-] | S | 339.1 |
| CS(=O)(=O)[CH-]C=CCS | C | 349.6 |
| [CH2-]S(=O)(=O)CC=CCS | C | 363.0 |

**O=CC1CCN(O)CC1**

| ion formed | atom | deprotonation enthalpy (kcal/mol) |
| --- | --- | --- |
| O=C[C-]1CCN(O)CC1 | C | 359.8 |
| O=CC1CCN([O-])CC1 | O | 369.1 |

**NCCCCOO**

| ion formed | atom | deprotonation enthalpy (kcal/mol) |
| --- | --- | --- |
| NCCCCO[O-] | O | 359.9 |

**C#CCC(C)CCN**

| ion formed | atom | deprotonation enthalpy (kcal/mol) |
| --- | --- | --- |
| [C-]#CCC(C)CCN | C | 377.1 |
| C#CCC(C)CC[NH-] | N | 391.1 |